Conformers, computed (gas phase, atoms numbered as in the SMILES, hydrogens last, ±0.004 eV)

C=C(C)C=C=CCC

conformer	shape	ΔE (eV)
1	C1-C2-C4-C5 -180°; C5-C6-C7-C8 0°	0.000
2	C1-C2-C4-C5 179°; C5-C6-C7-C8 -119°	0.016
3	C1-C2-C4-C5 -180°; C5-C6-C7-C8 -118°	0.019
4	C1-C2-C4-C5 11°; C5-C6-C7-C8 1°	0.126
5	C1-C2-C4-C5 2°; C5-C6-C7-C8 -114°	0.149

C=C(C)C=C=CCC#CC

conformer	shape	ΔE (eV)
1	C1-C2-C4-C5 -180°; C5-C6-C7-C8 120°	0.000
2	C1-C2-C4-C5 180°; C5-C6-C7-C8 -121°	0.000
3	C1-C2-C4-C5 180°; C5-C6-C7-C8 -122°	0.008
4	C1-C2-C4-C5 7°; C5-C6-C7-C8 120°	0.131
5	C1-C2-C4-C5 0°; C5-C6-C7-C8 121°	0.132